**Calculated bond lengths and angles (isolated molecules, atoms numbered as in the SMILES, hydrogens last)**

c1ncc2cc(/N=N/[C@@]34COCC[C@@H]3CO4)ccc2n1

bond: length (Å)
C1:N2: 1.360
N2:C3: 1.312
C3:C4: 1.412
C4:C5: 1.413
C5:C6: 1.370
C6-N7: 1.428
N7=N8: 1.245
N8-C9: 1.450
C9-C10: 1.536
C10-O11: 1.407
O11-C12: 1.418
C12-C13: 1.519
C13-C14: 1.517
C14-C15: 1.534
C15-O16: 1.451
C6:C17: 1.420
C17:C18: 1.367
C18:C19: 1.418
C19:N20: 1.360
N20:C1: 1.311
C19:C4: 1.410
C14-C9: 1.534
O16-C9: 1.434

angle: value (degrees)
N2-C1-N20: 127.8
C1-N2-C3: 115.8
N2-C3-C4: 122.8
C3-C4-C5: 123.8
C3-C4-C19: 116.2
C5-C4-C19: 120.0
C4-C5-C6: 119.4
C5-C6-N7: 115.8
C5-C6-C17: 121.0
N7-C6-C17: 123.3
C6-N7-N8: 114.0
N7-N8-C9: 112.2
N8-C9-C10: 109.0
N8-C9-C14: 119.8

c1ncc2cc(/N=N/[C@@]34COCC[C@H]3CO4)ccc2n1

bond: length (Å)
C1:N2: 1.360
N2:C3: 1.312
C3:C4: 1.413
C4:C5: 1.413
C5:C6: 1.370
C6-N7: 1.427
N7=N8: 1.242
N8-C9: 1.487
C9-C10: 1.506
C10-O11: 1.432
O11-C12: 1.428
C12-C13: 1.541
C13-C14: 1.507
C14-C15: 1.535
C15-O16: 1.474
C6:C17: 1.419
C17:C18: 1.367
C18:C19: 1.418
C19:N20: 1.361
N20:C1: 1.311
C19:C4: 1.410
C14-C9: 1.512
O16-C9: 1.437

angle: value (degrees)
N2-C1-N20: 127.8
C1-N2-C3: 115.8
N2-C3-C4: 122.8
C3-C4-C5: 123.8
C3-C4-C19: 116.2
C5-C4-C19: 120.0
C4-C5-C6: 119.4
C5-C6-N7: 115.7
C5-C6-C17: 120.9
N7-C6-C17: 123.4
C6-N7-N8: 114.1
N7-N8-C9: 112.7
N8-C9-C10: 113.2
N8-C9-C14: 110.3